Calculated proton affinities (gas phase, 298.15 K, machine-learned potential, ±2 kJ/mol)

C=CC=C(C(=O)Cc1ccccc1)C1CO1

ion formed	atom	proton affinity (kJ/mol)
C=CC=C(C(=[OH+])Cc1ccccc1)C1CO1	O	912

C=CC=C(C(=O)Cl)P(C)C

ion formed	atom	proton affinity (kJ/mol)
C=CC=C(C(=O)Cl)[PH+](C)C	P	942
C=CC=C(C(=[OH+])Cl)P(C)C	O	818